**Computed conformers (gas phase, atoms numbered as in the SMILES, hydrogens last, machine-learned potential, ±0.4 kJ/mol)**

C[C@](N)(Cl)[C@]1(O)[C@@H](C(N)=O)CC[C@@H](O)O[C@@H]2CCN[C@H]21

| conformer | shape | ΔE (kJ/mol) |
| --- | --- | --- |
| 1 | C1-C2-N3-H24 -61°; C1-C2-C5-O6 55°; C2-C5-O6-H26 101°; C5-C7-C8-N9 -131°; C7-C8-N9-H28 175°; hydrogen bond N3-H···O15 2.13 Å; hydrogen bond O6-H···N19 2.02 Å; hydrogen bond N19-H···O10 2.18 Å | 0.00 |
| 2 | C1-C2-N3-H24 -61°; C1-C2-C5-O6 58°; C2-C5-O6-H26 -162°; C5-C7-C8-N9 6°; C7-C8-N9-H28 178°; hydrogen bond N3-H···O15 2.15 Å; hydrogen bond N9-H···N19 1.88 Å | 6.49 |
| 3 | C1-C2-N3-H24 -172°; C1-C2-C5-O6 -79°; C2-C5-O6-H26 -30°; C5-C7-C8-N9 -139°; C7-C8-N9-H28 28°; hydrogen bond N3-H···O10 1.85 Å; hydrogen bond O6-H···N3 2.00 Å | 7.29 |
| 4 | C1-C2-N3-H24 -168°; C1-C2-C5-O6 78°; C2-C5-O6-H26 -80°; C5-C7-C8-N9 -146°; C7-C8-N9-H28 6°; hydrogen bond N3-H···N19 2.07 Å; hydrogen bond O6-H···O10 1.81 Å | 14.43 |
| 5 | C1-C2-N3-H24 64°; C1-C2-C5-O6 -60°; C2-C5-O6-H26 -93°; C5-C7-C8-N9 -140°; C7-C8-N9-H28 177°; hydrogen bond O6-H···O10 1.73 Å | 22.59 |

C[C@H](CCO)c1cccc(N)c1

| conformer | shape | ΔE (kJ/mol) |
| --- | --- | --- |
| 1 | C1-C2-C3-C4 177°; C2-C3-C4-O5 -61°; C3-C4-O5-H21 176°; C1-C2-C6-C7 56°; C9-C10-N11-H25 -155° | 0.00 |
| 2 | C1-C2-C3-C4 -176°; C2-C3-C4-O5 -55°; C3-C4-O5-H21 80°; C1-C2-C6-C7 -118°; C9-C10-N11-H25 157° | 0.26 |
| 3 | C1-C2-C3-C4 173°; C2-C3-C4-O5 -61°; C3-C4-O5-H21 -65°; C1-C2-C6-C7 -124°; C9-C10-N11-H25 -155° | 3.01 |
| 4 | C1-C2-C3-C4 177°; C2-C3-C4-O5 -176°; C3-C4-O5-H21 -176°; C1-C2-C6-C7 -114°; C9-C10-N11-H25 157° | 3.63 |
| 5 | C1-C2-C3-C4 177°; C2-C3-C4-O5 -177°; C3-C4-O5-H21 -175°; C1-C2-C6-C7 66°; C9-C10-N11-H25 156° | 4.09 |